# Reaction thermochemistry, calculated (gas phase, 298.15 K, ±3 kJ/mol)

| reaction | type | heat of reaction (kJ/mol) | Gibbs energy of reaction (kJ/mol) |
| --- | --- | --- | --- |
| OC(C=CC(F)F)c1cccs1 + ClCl -> OC(C=CC(F)(F)Cl)c1cccs1 + Cl | chlorination of a saturated carbon | -125 | -120 |
| OC(C=CC1CC1)c1cccs1 -> O=C(C=CC1CC1)c1cccs1 + [H][H] | loss of hydrogen from the alcohol | 30 | -6 |
| OC(C=CC1CO1)C1CCC1 + C -> CC1CCC1 + OCC=CC1CO1 | exchange of groups with methane | 28 | 17 |
| OC(C=CCF)CCl + O -> OC(CCl)C(O)CCF | addition of water to the C=C bond | -56 | -7 |
| OC(C=CCc1ccccc1)CF + [H][H] -> OC(CF)CCCc1ccccc1 | hydrogenation of the C=C bond | -121 | -85 |
| OC(C=CCl)Oc1ccccc1 + ClCl -> OC(C=CCl)Oc1cccc(Cl)c1 + Cl | chlorination of the aromatic ring | -121 | -119 |